## Geometry, calculated (isolated molecules, Å, at the energy minimum)

41
C10H20BClN2O6S
H 2.861 2.185 2.934
H -1.013 1.760 -2.541
H -0.118 -0.492 1.493
H 3.387 0.874 -0.306
C -0.581 -0.131 -2.486
H 2.960 2.894 1.311
O 1.170 -2.518 -2.763
H -1.006 0.191 3.792
B -1.651 0.911 2.091
C 0.707 -1.403 -0.683
H 0.591 -1.797 0.327
H -3.429 1.680 2.049
S -1.980 -1.625 -0.627
H -0.909 -0.970 -3.094
C 0.812 -2.616 -1.615
H -1.384 1.207 -0.413
C -0.533 -0.536 -1.003
O -1.729 0.709 3.435
O -2.697 1.502 1.453
H 0.593 -3.597 -1.172
C -0.358 0.543 1.244
H 2.799 -1.369 -0.394
H -3.482 0.190 -0.565
O -1.872 -2.812 -1.437
C 2.072 0.956 1.347
Cl 2.454 -0.641 2.282
O -1.479 0.942 -2.722
N -0.574 0.645 -0.194
H -3.378 -0.544 -2.201
O -2.049 -1.762 0.808
N 0.761 1.401 1.634
C 2.060 -0.669 -0.787
H 1.780 1.481 -0.670
H -4.242 -1.395 -0.880
C 2.322 0.696 -0.144
H 2.291 -0.559 -1.847
H 0.694 1.698 2.598
C -3.417 -0.733 -1.134
H 0.428 0.131 -2.801
C 3.061 1.972 1.885
H 4.077 1.599 1.795

Structure: C[C@]1(Cl)CC[C@H](C=O)[C@@](CO)(S(C)(=O)=O)N[C@H](B(O)O)N1

41
C10H20BClN2O6S
C -1.020 -1.258 -1.377
H -0.311 1.561 -1.397
O 3.558 -0.890 1.653
S -1.979 0.999 1.897
O -1.794 2.747 -0.559
H -1.584 3.306 1.792
H 0.025 -3.157 -1.314
O -3.341 1.159 1.464
B 2.698 0.138 1.516
H 1.700 1.377 0.102
H -1.872 2.688 3.452
C -0.958 0.611 0.421
H 0.190 -0.613 1.614
C 1.789 -1.874 -2.758
H -1.993 -1.257 0.531
H 1.679 -2.924 -3.011
C -3.111 -0.103 -0.839
H -0.285 2.409 2.679
C -0.707 1.874 -0.427
H 3.422 -1.610 1.020
H -0.660 -0.527 -2.101
C -1.353 2.525 2.510
O -3.227 0.727 -1.714
H 0.068 2.447 0.079
H 2.806 -1.566 -2.995
H -3.988 -0.668 -0.492
H -1.746 -1.875 -1.909
H 2.589 0.016 -1.420
H 0.072 -2.296 0.195
N 0.295 0.155 0.971
N 1.784 -0.350 -0.935
Cl 2.686 -2.977 -0.431
C -1.776 -0.527 -0.256
C 1.496 -1.653 -1.287
O 2.760 1.184 2.387
H 1.094 -1.283 -3.355
C 1.584 0.324 0.370
O -1.688 -0.031 2.860
C 0.121 -2.163 -0.882
H -2.453 2.313 -1.114
H 3.429 1.041 3.061

Structure: C[C@]1(Cl)CC[C@H](C=O)[C@@](CO)(S(C)(=O)=O)N[C@@H](B(O)O)N1

26
C9H14O2Si
C -2.735 1.416 3.464
H -2.569 2.327 2.886
H -0.571 -2.348 -0.250
H 0.478 -0.751 -4.432
H 2.149 0.991 -2.561
Si 2.147 -1.163 -0.588
C 1.219 0.023 -4.243
C -1.635 -1.117 1.117
C 0.663 -0.710 0.427
C -1.599 0.014 1.938
O -2.738 0.275 2.627
H 2.156 -0.275 -4.711
C -0.521 -1.467 0.378
H 3.243 -0.257 -0.172
H -2.544 -1.700 1.080
C 1.410 0.208 -2.757
H -0.392 1.661 2.636
C -0.443 0.785 2.008
C 0.669 0.413 1.253
H -1.972 1.334 4.239
H -3.716 1.451 3.923
H 2.529 -2.572 -0.402
H 0.472 0.510 -2.284
H 1.562 1.023 1.320
O 1.856 -1.021 -2.194
H 0.879 0.952 -4.700

Structure: CCO[SiH2]c1ccc(OC)cc1

21
C9H10OS
C -0.166 -2.201 1.355
C -0.415 -3.092 0.391
C -0.025 1.459 2.163
H -0.261 -0.364 3.279
C 0.157 2.027 0.915
H -0.059 -2.556 2.374
H 0.228 -0.820 -0.942
H -0.565 -2.799 -0.640
C -0.117 0.076 2.302
C 0.254 1.203 -0.208
H -0.490 -4.144 0.619
C -0.038 -0.748 1.183
H 1.313 0.264 -2.396
H 1.063 1.776 -3.286
O 0.469 1.861 -1.388
H 0.239 3.096 0.784
C 0.632 1.101 -2.556
H -0.090 2.096 3.033
S -0.894 0.390 -3.228
H -1.393 1.548 -3.672
C 0.155 -0.174 -0.081

Structure: C=Cc1cccc(OCS)c1